Vibrations (calculated, isolated molecules, harmonic)

N#C[C@H](CN)C[N+](=O)[O-], C4H7N3O2

Vibrational wavenumbers, cm⁻¹: 29, 67, 112, 137, 193, 249, 265, 327, 407, 444, 542, 603, 646, 723, 827, 847, 926, 955, 976, 1034, 1111, 1142, 1201, 1243, 1295, 1329, 1362, 1396, 1408, 1425, 1472, 1521, 1618, 1667, 2293, 3024, 3101, 3104, 3109, 3182, 3517, 3609
Zero-point energy: 325.6 kJ/mol
Entropy at 298.15 K (vibrations below 60 cm^-1 counted as 60): 401.0 J/(mol K)
Rotational constants (GHz): 2.720, 1.036, 0.918

N#C[C@H](CN)Cc1ccc(N)cc1, C10H13N3

Vibrational wavenumbers, cm⁻¹: 37, 47, 63, 108, 145, 193, 196, 251, 273, 303, 323, 369, 401, 409, 418, 485, 544, 561, 625, 634, 653, 733, 784, 803, 833, 850, 857, 859, 929, 952, 955, 976, 1023, 1035, 1067, 1101, 1137, 1143, 1192, 1199, 1200, 1240, 1302, 1306, 1314, 1346, 1357, 1364, 1383, 1428, 1472, 1490, 1517, 1560, 1633, 1657, 1664, 1676, 2284, 3006, 3056, 3060, 3096, 3121, 3161, 3168, 3180, 3185, 3500, 3568, 3591, 3670
Zero-point energy: 574.3 kJ/mol
Entropy at 298.15 K (vibrations below 60 cm^-1 counted as 60): 468.6 J/(mol K)
Rotational constants (GHz): 2.032, 0.388, 0.351

N#C[C@H](CN)OC(F)(F)F, C4H5F3N2O

Vibrational wavenumbers, cm⁻¹: 32, 75, 98, 130, 187, 228, 262, 348, 397, 407, 454, 545, 603, 637, 672, 712, 842, 861, 884, 941, 1012, 1089, 1152, 1209, 1217, 1274, 1310, 1323, 1380, 1400, 1414, 1484, 1674, 2296, 3066, 3088, 3120, 3514, 3603
Zero-point energy: 268.8 kJ/mol
Entropy at 298.15 K (vibrations below 60 cm^-1 counted as 60): 411.9 J/(mol K)
Rotational constants (GHz): 2.025, 0.941, 0.778

N#C[C@H](CO)C(N)=O, C4H6N2O2

Vibrational wavenumbers, cm⁻¹: 37, 143, 148, 206, 262, 357, 369, 432, 505, 514, 559, 608, 617, 728, 817, 993, 1030, 1081, 1112, 1127, 1211, 1278, 1316, 1385, 1398, 1466, 1518, 1636, 1756, 2290, 3022, 3068, 3119, 3594, 3729, 3732
Zero-point energy: 282.1 kJ/mol
Entropy at 298.15 K (vibrations below 60 cm^-1 counted as 60): 372.0 J/(mol K)
Rotational constants (GHz): 2.666, 1.905, 1.155

N#C[C@H](CO)CBr, C4H6BrNO

Vibrational wavenumbers, cm⁻¹: 69, 108, 138, 199, 220, 310, 370, 410, 506, 653, 704, 801, 923, 923, 1024, 1080, 1116, 1176, 1238, 1256, 1329, 1348, 1403, 1421, 1480, 1511, 2288, 3050, 3074, 3115, 3132, 3186, 3823
Zero-point energy: 259.5 kJ/mol
Entropy at 298.15 K (vibrations below 60 cm^-1 counted as 60): 378.9 J/(mol K)
Rotational constants (GHz): 3.408, 0.869, 0.746